Conformers, computed (gas phase, atoms numbered as in the SMILES, hydrogens last, machine-learned potential, ±0.1 kcal/mol)

CS(=O)(=O)N1CC[C@H](N)C1:

conformer	shape	energy above the lowest (kcal/mol)
1	C1-S2-N5-C6 -80°; C7-C8-N9-H19 -61°	0.00
2	C1-S2-N5-C6 73°; C7-C8-N9-H19 180°	0.57
3	C1-S2-N5-C6 75°; C7-C8-N9-H19 65°	0.79
4	C1-S2-N5-C6 102°; C7-C8-N9-H19 178°	1.00
5	C1-S2-N5-C6 103°; C7-C8-N9-H19 60°	1.04

C=C[C@H](CN)OC/C=C/O:

conformer	shape	energy above the lowest (kcal/mol)
1	C1-C2-C3-C4 -118°; C2-C3-C4-N5 177°; C3-C4-N5-H17 179°; C2-C3-O6-C7 -71°; C3-O6-C7-C8 -174°	0.00
2	C1-C2-C3-C4 -111°; C2-C3-C4-N5 64°; C3-C4-N5-H17 62°; C2-C3-O6-C7 -69°; C3-O6-C7-C8 -175°	0.87
3	C1-C2-C3-C4 -117°; C2-C3-C4-N5 179°; C3-C4-N5-H17 52°; C2-C3-O6-C7 -74°; C3-O6-C7-C8 177°	1.04
4	C1-C2-C3-C4 -120°; C2-C3-C4-N5 177°; C3-C4-N5-H17 178°; C2-C3-O6-C7 -73°; C3-O6-C7-C8 -174°	1.29
5	C1-C2-C3-C4 -121°; C2-C3-C4-N5 177°; C3-C4-N5-H17 60°; C2-C3-O6-C7 -74°; C3-O6-C7-C8 -177°	1.31

C=C[C@H](CN)OC/C=C\O:

conformer	shape	energy above the lowest (kcal/mol)
1	C1-C2-C3-C4 -126°; C2-C3-C4-N5 -59°; C3-C4-N5-H17 -62°; C2-C3-O6-C7 -66°; C3-O6-C7-C8 -71°; hydrogen bond O10-H···O6 1.89 Å	0.00
2	C1-C2-C3-C4 108°; C2-C3-C4-N5 176°; C3-C4-N5-H17 54°; C2-C3-O6-C7 -81°; C3-O6-C7-C8 171°; hydrogen bond O10-H···O6 1.84 Å	0.17
3	C1-C2-C3-C4 -119°; C2-C3-C4-N5 179°; C3-C4-N5-H17 53°; C2-C3-O6-C7 -74°; C3-O6-C7-C8 176°; hydrogen bond O10-H···O6 1.85 Å	0.20
4	C1-C2-C3-C4 -121°; C2-C3-C4-N5 -59°; C3-C4-N5-H17 179°; C2-C3-O6-C7 -65°; C3-O6-C7-C8 -173°; hydrogen bond O10-H···O6 1.84 Å	0.69
5	C1-C2-C3-C4 -106°; C2-C3-C4-N5 68°; C3-C4-N5-H17 -67°; C2-C3-O6-C7 -161°; C3-O6-C7-C8 170°; hydrogen bond O10-H···O6 1.84 Å	2.16

CC(=O)[C@H]1CN[C@H]2C[C@H]2C[C@H]1C(N)=O:

conformer	shape	energy above the lowest (kcal/mol)
1	C1-C2-C4-C5 180°; C10-C11-C12-N13 51°; C11-C12-N13-H29 9°; hydrogen bond N13-H···N6 2.23 Å	0.00
2	C1-C2-C4-C5 103°; C10-C11-C12-N13 -73°; C11-C12-N13-H29 172°; hydrogen bond N6-H···O3 2.27 Å	0.11
3	C1-C2-C4-C5 122°; C10-C11-C12-N13 27°; C11-C12-N13-H29 0°; hydrogen bond N6-H···O3 2.26 Å	0.62
4	C1-C2-C4-C5 5°; C10-C11-C12-N13 -45°; C11-C12-N13-H29 -175°	1.65
5	C1-C2-C4-C5 76°; C10-C11-C12-N13 174°; C11-C12-N13-H29 167°; hydrogen bond N13-H···O3 1.99 Å	1.65